**Computed bond dissociation enthalpies (isolated molecules, 298.15 K, ±2 kJ/mol)**

**CSc1ccc2cc(F)oc2c1**

bond,radicals formed,bond dissociation enthalpy (kJ/mol)
C-S,[CH3] + Fc1cc2ccc([S])cc2o1,272
C-S,C[S] + Fc1cc2cc[c]cc2o1,359
C-H,[CH2]Sc1ccc2cc(F)oc2c1 + [H],390
C-H,CSc1[c]cc2cc(F)oc2c1 + [H],470
C-H,CSc1c[c]c2cc(F)oc2c1 + [H],475
C-H,CSc1[c]c2oc(F)cc2cc1 + [H],478
C-H,CSc1ccc2[c]c(F)oc2c1 + [H],511
C-F,CSc1ccc2c[c]oc2c1 + [F],546

**CSc1ccc2cc(NC(C)=O)oc2c1**

bond,radicals formed,bond dissociation enthalpy (kJ/mol)
C-S,[CH3] + CC(=O)Nc1cc2ccc([S])cc2o1,268
C-N,CSc1ccc2cc([NH])oc2c1 + C[C]=O,293
N-H,CSc1ccc2cc([N]C(C)=O)oc2c1 + [H],352
C-S,C[S] + CC(=O)Nc1cc2cc[c]cc2o1,360
C-C,CSc1ccc2cc(N[C]=O)oc2c1 + [CH3],375
C-H,[CH2]Sc1ccc2cc(NC(C)=O)oc2c1 + [H],389
C-H,[CH2]C(=O)Nc1cc2ccc(SC)cc2o1 + [H],408
C-H,CSc1[c]cc2cc(NC(C)=O)oc2c1 + [H],470
C-H,CSc1c[c]c2cc(NC(C)=O)oc2c1 + [H],474
C-H,CSc1[c]c2oc(NC(C)=O)cc2cc1 + [H],477
C-N,CSc1ccc2c[c]oc2c1 + CC([NH])=O,494
C-H,CSc1ccc2[c]c(NC(C)=O)oc2c1 + [H],509